Calculated positions (Å) and forces (eV/Å, ±0.009), one bond to hydrogen stretched or pressed. Atoms in the order of the SMILES, hydrogens last

| molecule | bond | relaxed length (Å) | length (Å) | force on H, away from its neighbour (eV/Å) | energy above the relaxed shape (eV) |
| --- | --- | --- | --- | --- | --- |
| N=C(CO)OCCc1ccccc1 | C11–H24 | 1.080 | 0.993 | 3.921 | 0.156 |

# N=C(CO)OCCc1ccccc1

atom x y z Fx Fy Fz
N1 0.150 -1.192 2.655 0.008 0.038 0.012
C2 -0.234 -0.065 2.224 0.010 -0.040 0.008
C3 0.211 1.296 2.706 -0.017 -0.018 0.023
O4 1.060 1.220 3.828 -0.017 -0.001 0.024
O5 -1.120 0.080 1.228 0.002 0.013 0.002
C6 -1.568 -1.118 0.582 -0.019 0.013 -0.016
C7 -0.518 -1.691 -0.360 0.010 -0.013 0.019
C8 -0.020 -0.679 -1.352 -0.010 0.016 -0.010
C9 1.145 0.044 -1.096 0.033 -0.005 0.011
C10 1.592 1.015 -1.985 -0.072 -0.055 0.013
C11 0.876 1.277 -3.149 -1.230 -2.641 2.422
C12 -0.286 0.559 -3.416 0.014 -0.042 0.098
C13 -0.729 -0.409 -2.522 -0.002 0.003 -0.019
H14 0.828 -1.036 3.398 -0.012 -0.005 -0.019
H15 0.774 1.772 1.905 0.010 0.013 -0.021
H16 -0.673 1.908 2.894 0.004 0.003 -0.004
H17 0.520 1.078 4.608 0.014 0.004 -0.021
H18 -1.842 -1.851 1.338 0.003 -0.005 0.001
H19 -2.451 -0.805 0.028 0.007 -0.003 0.004
H20 -0.978 -2.535 -0.879 -0.003 0.001 -0.007
H21 0.308 -2.079 0.232 -0.001 -0.003 0.001
H22 1.708 -0.164 -0.195 0.002 -0.004 0.010
H23 2.498 1.564 -1.773 0.016 0.007 0.001
H24 1.194 1.968 -3.788 1.259 2.728 -2.519
H25 -0.845 0.753 -4.321 -0.003 0.004 -0.013
H26 -1.631 -0.967 -2.738 -0.006 -0.005 0.003